A distorted molecule, computed positions (pm), relaxed positions (pm), forces (nN, ±0.014) and work on the way back, half of force times distance (zJ). Atoms in the order of the SMILES, hydrogens last

Cl/C=C\OCc1ccc(Cl)cc1

20
positions, relaxed positions, forces, work
Cl 297.2 232.8 189.9 291.9 235.5 200.2 -0.949 2.146 3.180 22
C 294.1 146.0 47.6 303.2 143.2 55.6 14.181 29.153 1.536 30
C 256.8 40.1 39.1 241.7 26.2 40.9 -18.979 -38.366 -5.204 405
O 162.8 -26.1 138.9 170.4 -31.7 140.2 1.948 1.636 -0.872 2
C 63.6 -134.3 94.8 77.0 -128.9 95.1 17.433 1.723 -7.723 120
C -35.6 -87.8 21.5 -38.3 -67.8 20.1 -12.443 16.010 -5.305 181
C -83.0 52.5 43.6 -83.6 60.0 51.7 1.095 5.573 5.382 42
C -189.0 129.4 -23.4 -192.4 114.9 -15.1 8.926 -27.902 -6.146 162
C -255.0 39.4 -116.2 -256.1 40.7 -113.6 -1.861 8.497 1.701 9
Cl -401.7 114.4 -195.0 -391.8 108.5 -197.0 1.930 -1.624 0.624 14
C -210.6 -83.2 -145.0 -212.4 -86.7 -147.0 -6.538 -0.045 -5.559 12
C -109.7 -134.7 -80.8 -102.9 -140.0 -79.9 8.667 -10.339 2.424 58
H 367.4 192.5 -16.9 363.9 185.5 -22.6 -0.730 -0.530 -1.098 6
H 245.6 -38.3 -53.1 249.7 -28.2 -52.5 1.915 3.999 2.937 25
H 33.8 -159.9 179.7 42.4 -178.4 185.7 -2.849 -5.387 11.532 72
H 133.2 -195.5 26.0 127.4 -203.3 32.7 -2.067 -0.684 2.674 18
H -32.9 124.5 141.5 -32.7 117.3 128.0 -1.917 -3.995 -4.935 48
H -215.8 208.8 2.6 -227.6 214.2 8.6 -6.309 19.237 5.943 107
H -267.6 -135.6 -223.1 -262.6 -142.3 -224.8 0.932 -0.077 0.748 2
H -63.6 -237.5 -94.9 -67.4 -238.8 -106.5 -2.383 0.971 -1.836 15

Sum of the work: 1348 zJ. Energy above the relaxed shape: 1290 zJ